Isomers (calculated, isolated molecules, 298.15 K)

**C8H14O (±0.8 kJ/mol)**

isomer	ΔH relative to the lowest isomer listed (kJ/mol)
CC/C=C(/OC)C1CC1	0
CC/C=C(\OC)C1CC1	5

**C10H12O3S (±3 kJ/mol)**

isomer	ΔH relative to the lowest isomer listed (kJ/mol)
O=C(CCO)SCOc1ccccc1	0
CS(=O)(=O)O/C=C\Cc1ccccc1	27

**C5H4F6OS (±2 kJ/mol)**

isomer	ΔH relative to the lowest isomer listed (kJ/mol)
O=C(CC(F)(F)F)SCC(F)(F)F	0
FC(F)(F)COC(=S)CC(F)(F)F	60